## Conformers (calculated, isolated molecules, atoms numbered as in the SMILES, hydrogens last, ±0.004 eV)

### CCOc1cnsn1

{"conformer": "1", "shape": "C1-C2-O3-C4 180°; C2-O3-C4-C5 -180°", "relative_energy_ev": 0.000}
{"conformer": "2", "shape": "C1-C2-O3-C4 80°; C2-O3-C4-C5 -178°", "relative_energy_ev": 0.019}
{"conformer": "3", "shape": "C1-C2-O3-C4 180°; C2-O3-C4-C5 0°", "relative_energy_ev": 0.162}
{"conformer": "4", "shape": "C1-C2-O3-C4 80°; C2-O3-C4-C5 1°", "relative_energy_ev": 0.201}

### CCOc1coc(C(C)C)n1

{"conformer": "1", "shape": "C1-C2-O3-C4 180°; C2-O3-C4-C5 179°; O6-C7-C8-C9 -172°", "relative_energy_ev": 0.000}
{"conformer": "2", "shape": "C1-C2-O3-C4 -179°; C2-O3-C4-C5 0°; O6-C7-C8-C9 61°", "relative_energy_ev": 0.006}
{"conformer": "3", "shape": "C1-C2-O3-C4 180°; C2-O3-C4-C5 179°; O6-C7-C8-C9 62°", "relative_energy_ev": 0.009}
{"conformer": "4", "shape": "C1-C2-O3-C4 180°; C2-O3-C4-C5 0°; O6-C7-C8-C9 -118°", "relative_energy_ev": 0.012}
{"conformer": "5", "shape": "C1-C2-O3-C4 180°; C2-O3-C4-C5 -179°; O6-C7-C8-C9 -119°", "relative_energy_ev": 0.015}

### CCOc1coc(NC)n1

{"conformer": "1", "shape": "C1-C2-O3-C4 -179°; C2-O3-C4-C5 0°; O6-C7-N8-C9 -166°", "relative_energy_ev": 0.000}
{"conformer": "2", "shape": "C1-C2-O3-C4 179°; C2-O3-C4-C5 -177°; O6-C7-N8-C9 -166°", "relative_energy_ev": 0.020}
{"conformer": "3", "shape": "C1-C2-O3-C4 -72°; C2-O3-C4-C5 157°; O6-C7-N8-C9 -167°", "relative_energy_ev": 0.022}
{"conformer": "4", "shape": "C1-C2-O3-C4 -180°; C2-O3-C4-C5 1°; O6-C7-N8-C9 26°", "relative_energy_ev": 0.040}
{"conformer": "5", "shape": "C1-C2-O3-C4 180°; C2-O3-C4-C5 180°; O6-C7-N8-C9 25°", "relative_energy_ev": 0.056}

### CCOc1coc2cc([Si](C)(C)CF)c([C@@](C)(CC)SCO)cc12

{"conformer": "1", "shape": "C1-C2-O3-C4 -180°; C2-O3-C4-C5 1°; C8-C9-Si10-C11 77°; C9-Si10-C13-F14 -174°; C9-C15-C16-C17 57°", "relative_energy_ev": 0.000}
{"conformer": "2", "shape": "C1-C2-O3-C4 -180°; C2-O3-C4-C5 -1°; C8-C9-Si10-C11 21°; C9-Si10-C13-F14 170°; C9-C15-C16-C17 -174°", "relative_energy_ev": 0.033}
{"conformer": "3", "shape": "C1-C2-O3-C4 -79°; C2-O3-C4-C5 -1°; C8-C9-Si10-C11 -22°; C9-Si10-C13-F14 173°; C9-C15-C16-C17 49°", "relative_energy_ev": 0.082}
{"conformer": "4", "shape": "C1-C2-O3-C4 -71°; C2-O3-C4-C5 119°; C8-C9-Si10-C11 87°; C9-Si10-C13-F14 -173°; C9-C15-C16-C17 171°", "relative_energy_ev": 0.098}
{"conformer": "5", "shape": "C1-C2-O3-C4 178°; C2-O3-C4-C5 1°; C8-C9-Si10-C11 -26°; C9-Si10-C13-F14 176°; C9-C15-C16-C17 -69°", "relative_energy_ev": 0.197}

### CCOc1cocc1CSC

{"conformer": "1", "shape": "C1-C2-O3-C4 180°; C2-O3-C4-C5 1°; C7-C8-C9-S10 -102°; C8-C9-S10-C11 65°", "relative_energy_ev": 0.000}
{"conformer": "2", "shape": "C1-C2-O3-C4 180°; C2-O3-C4-C5 1°; C7-C8-C9-S10 82°; C8-C9-S10-C11 59°", "relative_energy_ev": 0.013}
{"conformer": "3", "shape": "C1-C2-O3-C4 180°; C2-O3-C4-C5 1°; C7-C8-C9-S10 -93°; C8-C9-S10-C11 -171°", "relative_energy_ev": 0.055}

### CCOc1csc(Cl)c1NN

{"conformer": "1", "shape": "C1-C2-O3-C4 -179°; C2-O3-C4-C5 1°; C7-C9-N10-N11 125°; C9-N10-N11-H19 80°", "relative_energy_ev": 0.000}
{"conformer": "2", "shape": "C1-C2-O3-C4 179°; C2-O3-C4-C5 1°; C7-C9-N10-N11 46°; C9-N10-N11-H19 30°", "relative_energy_ev": 0.001}
{"conformer": "3", "shape": "C1-C2-O3-C4 77°; C2-O3-C4-C5 5°; C7-C9-N10-N11 45°; C9-N10-N11-H19 -86°", "relative_energy_ev": 0.052}
{"conformer": "4", "shape": "C1-C2-O3-C4 179°; C2-O3-C4-C5 1°; C7-C9-N10-N11 53°; C9-N10-N11-H19 -149°", "relative_energy_ev": 0.113}